Computed conformers (isolated molecules, atoms numbered as in the SMILES, hydrogens last, ±0.1 kcal/mol)

**CCO[C@H]1CCC[C@@H]1/C=N\CN(C)c1cnno1**

{"conformer": "1", "shape": "C1-C2-O3-C4 178°; C2-O3-C4-C5 75°; C7-C8-C9-N10 133°; C9-N10-C11-N12 -117°; N10-C11-N12-C13 -68°", "delta_e_kcal_per_mol": 0.00}
{"conformer": "2", "shape": "C1-C2-O3-C4 178°; C2-O3-C4-C5 172°; C7-C8-C9-N10 105°; C9-N10-C11-N12 152°; N10-C11-N12-C13 64°", "delta_e_kcal_per_mol": 0.04}
{"conformer": "3", "shape": "C1-C2-O3-C4 -75°; C2-O3-C4-C5 169°; C7-C8-C9-N10 121°; C9-N10-C11-N12 -118°; N10-C11-N12-C13 -68°", "delta_e_kcal_per_mol": 2.31}
{"conformer": "4", "shape": "C1-C2-O3-C4 -179°; C2-O3-C4-C5 166°; C7-C8-C9-N10 157°; C9-N10-C11-N12 -177°; N10-C11-N12-C13 -69°", "delta_e_kcal_per_mol": 2.34}
{"conformer": "5", "shape": "C1-C2-O3-C4 -177°; C2-O3-C4-C5 172°; C7-C8-C9-N10 107°; C9-N10-C11-N12 -61°; N10-C11-N12-C13 152°", "delta_e_kcal_per_mol": 3.46}

**CCO[C@H]1CCC[C@@H]1CO**

{"conformer": "1", "shape": "C1-C2-O3-C4 177°; C2-O3-C4-C5 69°; C7-C8-C9-O10 177°; C8-C9-O10-H26 36°; hydrogen bond O10-H···O3 2.02 Å", "delta_e_kcal_per_mol": 0.00}
{"conformer": "2", "shape": "C1-C2-O3-C4 -178°; C2-O3-C4-C5 169°; C7-C8-C9-O10 -62°; C8-C9-O10-H26 -178°", "delta_e_kcal_per_mol": 1.95}
{"conformer": "3", "shape": "C1-C2-O3-C4 -168°; C2-O3-C4-C5 -50°; C7-C8-C9-O10 180°; C8-C9-O10-H26 47°; hydrogen bond O10-H···O3 2.05 Å", "delta_e_kcal_per_mol": 2.12}
{"conformer": "4", "shape": "C1-C2-O3-C4 177°; C2-O3-C4-C5 70°; C7-C8-C9-O10 63°; C8-C9-O10-H26 175°", "delta_e_kcal_per_mol": 2.40}

**CCO[C@H]1CCC[C@H]1O[C@H](Cc1cccnn1)[C@H]1CCCO[C@H]1O**

{"conformer": "1", "shape": "C1-C2-O3-C4 173°; C2-O3-C4-C5 145°; C7-C8-O9-C10 -132°; C8-O9-C10-C11 -72°; O9-C10-C11-C12 176°; C10 on C18 equatorial; O24 on C23 axial; hydrogen bond O24-H···O9 1.85 Å", "delta_e_kcal_per_mol": 0.00}
{"conformer": "2", "shape": "C1-C2-O3-C4 78°; C2-O3-C4-C5 109°; C7-C8-O9-C10 -93°; C8-O9-C10-C11 -101°; O9-C10-C11-C12 65°; C10 on C18 equatorial; O24 on C23 axial; hydrogen bond O24-H···O9 1.84 Å", "delta_e_kcal_per_mol": 0.88}
{"conformer": "3", "shape": "C1-C2-O3-C4 166°; C2-O3-C4-C5 -48°; C7-C8-O9-C10 -45°; C8-O9-C10-C11 -71°; O9-C10-C11-C12 -70°; C10 on C18 axial; O24 on C23 equatorial; hydrogen bond O24-H···O9 1.87 Å", "delta_e_kcal_per_mol": 1.81}
{"conformer": "4", "shape": "C1-C2-O3-C4 78°; C2-O3-C4-C5 75°; C7-C8-O9-C10 -166°; C8-O9-C10-C11 -104°; O9-C10-C11-C12 -61°", "delta_e_kcal_per_mol": 4.36}
{"conformer": "5", "shape": "C1-C2-O3-C4 77°; C2-O3-C4-C5 -72°; C7-C8-O9-C10 -132°; C8-O9-C10-C11 -108°; O9-C10-C11-C12 69°; C10 on C18 equatorial; O24 on C23 axial; hydrogen bond O24-H···O9 1.86 Å", "delta_e_kcal_per_mol": 4.97}

**CCO[C@H]1CCC[C@H]1O[C@H](Cc1cccnn1)[C@@H]1CCCO[C@@H]1O**

{"conformer": "1", "shape": "C1-C2-O3-C4 -178°; C2-O3-C4-C5 178°; C7-C8-O9-C10 -81°; C8-O9-C10-C11 -82°; O9-C10-C11-C12 180°; C10 on C18 equatorial; O24 on C23 axial; hydrogen bond O24-H···O9 1.88 Å", "delta_e_kcal_per_mol": 0.00}
{"conformer": "2", "shape": "C1-C2-O3-C4 179°; C2-O3-C4-C5 160°; C7-C8-O9-C10 -165°; C8-O9-C10-C11 -146°; O9-C10-C11-C12 169°; C10 on C18 equatorial; O24 on C23 axial; hydrogen bond O24-H···N17 1.95 Å", "delta_e_kcal_per_mol": 0.63}
{"conformer": "3", "shape": "C1-C2-O3-C4 178°; C2-O3-C4-C5 71°; C7-C8-O9-C10 -163°; C8-O9-C10-C11 -128°; O9-C10-C11-C12 176°; C10 on C18 equatorial; O24 on C23 axial", "delta_e_kcal_per_mol": 2.07}
{"conformer": "4", "shape": "C1-C2-O3-C4 83°; C2-O3-C4-C5 93°; C7-C8-O9-C10 -120°; C8-O9-C10-C11 -78°; O9-C10-C11-C12 156°; C10 on C18 equatorial; O24 on C23 axial", "delta_e_kcal_per_mol": 3.70}

**CCO[C@H]1CCC[C@H]1O[C@@H](Cc1cccnn1)[C@H]1CCCO[C@H]1O**

{"conformer": "1", "shape": "C1-C2-O3-C4 83°; C2-O3-C4-C5 96°; C7-C8-O9-C10 -64°; C8-O9-C10-C11 101°; O9-C10-C11-C12 61°; C10 on C18 equatorial; O24 on C23 axial", "delta_e_kcal_per_mol": 0.00}
{"conformer": "2", "shape": "C1-C2-O3-C4 85°; C2-O3-C4-C5 85°; C7-C8-O9-C10 -92°; C8-O9-C10-C11 137°; O9-C10-C11-C12 -56°; C10 on C18 equatorial; O24 on C23 axial", "delta_e_kcal_per_mol": 1.50}
{"conformer": "3", "shape": "C1-C2-O3-C4 72°; C2-O3-C4-C5 133°; C7-C8-O9-C10 -162°; C8-O9-C10-C11 76°; O9-C10-C11-C12 -112°; C10 on C18 equatorial; O24 on C23 axial", "delta_e_kcal_per_mol": 3.39}
{"conformer": "4", "shape": "C1-C2-O3-C4 180°; C2-O3-C4-C5 168°; C7-C8-O9-C10 -172°; C8-O9-C10-C11 74°; O9-C10-C11-C12 63°; C10 on C18 axial; O24 on C23 equatorial", "delta_e_kcal_per_mol": 3.57}
{"conformer": "5", "shape": "C1-C2-O3-C4 67°; C2-O3-C4-C5 58°; C7-C8-O9-C10 -127°; C8-O9-C10-C11 147°; O9-C10-C11-C12 -62°; C10 on C18 equatorial; O24 on C23 axial", "delta_e_kcal_per_mol": 3.93}

**CCO[C@H]1CCC[C@H]1SC**

{"conformer": "1", "shape": "C1-C2-O3-C4 -176°; C2-O3-C4-C5 175°; C7-C8-S9-C10 -68°", "delta_e_kcal_per_mol": 0.00}
{"conformer": "2", "shape": "C1-C2-O3-C4 175°; C2-O3-C4-C5 69°; C7-C8-S9-C10 -169°", "delta_e_kcal_per_mol": 0.49}
{"conformer": "3", "shape": "C1-C2-O3-C4 178°; C2-O3-C4-C5 83°; C7-C8-S9-C10 45°", "delta_e_kcal_per_mol": 0.55}
{"conformer": "4", "shape": "C1-C2-O3-C4 -179°; C2-O3-C4-C5 84°; C7-C8-S9-C10 -79°", "delta_e_kcal_per_mol": 0.71}
{"conformer": "5", "shape": "C1-C2-O3-C4 176°; C2-O3-C4-C5 81°; C7-C8-S9-C10 177°", "delta_e_kcal_per_mol": 0.97}